Reaction enthalpies from bond strengths, computed (gas phase, 298.15 K, bond dissociation enthalpies in kJ/mol, ±2 kJ/mol)

NCN1CCC(N)CC1 + hydrogen fluoride (F) → NF + CN1CCC(N)CC1; broken N-C in NCN1CCC(N)CC1 336.1, F-H in hydrogen fluoride (F) 570.3; formed N-F in NF 291.8, C-H in CN1CCC(N)CC1 387.5; ΔH 906.4 - 679.3 = 227.1 kJ/mol